# Conformers of CC(=O)C[C@H]1C[C@H]1[Si](C)(C)C (calculated, isolated molecules, atoms numbered as in the SMILES, hydrogens last, ±0.1 kcal/mol)

conformer: shape | energy above the lowest (kcal/mol)
1: C1-C2-C4-C5 -47°; C2-C4-C5-C6 -143°; C6-C7-Si8-C9 37° | 0.00
2: C1-C2-C4-C5 171°; C2-C4-C5-C6 -160°; C6-C7-Si8-C9 140° | 0.70
3: C1-C2-C4-C5 -174°; C2-C4-C5-C6 87°; C6-C7-Si8-C9 -109° | 1.09
4: C1-C2-C4-C5 -62°; C2-C4-C5-C6 88°; C6-C7-Si8-C9 132° | 1.21